Isomers (computed, gas phase, 298.15 K)

**C7H11NS (±1.7 kJ/mol)**

isomer: enthalpy above the lowest of these (kJ/mol)
C#C[C@@H]1SCCC[C@@H]1N: 164
CC(C)n1ccc(S)c1: 32
CC(C)(C)c1ccns1: 6
Cc1nscc1C(C)C: 0

**C4H8O4Si (±1.7 kJ/mol)**

O=C(O)CC(=O)[C@@H](O)[SiH3]: 3
O=C(CO)OC(=O)C[SiH3]: 0

**C4H8O2 (±0.7 kJ/mol)**

C/C=C\C(O)O: 7
C/C=C/C(O)O: 0